Reaction thermochemistry, computed (gas phase, 298.15 K, ±2 kJ/mol):

| reaction | reaction enthalpy (kJ/mol) |
| --- | --- |
| CCC(O)CC=O + methane (C) ⇌ propane (CCC) + O=CCCO | 29.4 |
| CCC(O)CCN + methane (C) ⇌ CCCN + 1-propanol (CCCO) | 42.1 |
| CCC(O)CCc1ccccc1 ⇌ CCC=CCc1ccccc1 + water (O) | 44.3 |